Distorted molecules: computed positions (Å) and forces (eV/Å, ±0.009); atoms in the order of the SMILES, hydrogens last

N#CCc1ccnc(CCO)n1

Energy above the relaxed shape: 5.964 eV

{"atoms": ["N", "C", "C", "C", "C", "C", "N", "C", "C", "C", "O", "N", "H", "H", "H", "H", "H", "H", "H", "H", "H"],
 "positions": [[-3.489, 0.585, 3.546], [-3.127, -0.139, 2.768], [-2.512, -0.631, 1.399], [-1.326, -0.103, 1.04], [-0.691, 1.01, 1.398], [0.587, 1.414, 0.87], [0.979, 0.957, -0.153], [0.446, -0.089, -0.63], [0.959, -0.633, -1.813], [2.508, -0.582, -1.905], [2.767, 0.834, -2.371], [-0.729, -0.684, -0.027], [-3.244, -0.851, 0.683], [-2.443, -1.822, 1.72], [-1.172, 1.346, 2.356], [0.918, 2.48, 1.239], [0.488, -0.457, -2.703], [0.602, -1.978, -1.849], [3.058, -0.877, -1.233], [2.806, -1.216, -2.871], [2.346, 1.286, -1.625]],
 "forces": [[-1.608, 2.477, 3.746], [2.407, -2.031, -6.427], [-5.262, -6.075, 6.886], [5.958, 0.953, -5.335], [0.406, 2.013, 4.796], [-5.858, 7.012, 9.009], [5.995, -0.839, -6.544], [-6.484, -3.295, 2.467], [2.348, -7.716, 0.056], [-6.003, 3.56, -11.903], [0.089, -1.84, 1.463], [2.238, -0.52, -2.602], [-1.138, 0.853, -1.246], [0.771, 2.489, -0.861], [1.186, 1.039, -0.913], [-0.001, -2.347, -0.447], [-0.91, 1.403, -2.15], [1.081, 3.684, 0.587], [5.151, -2.569, 7.58], [-0.633, 1.226, 2.064], [0.267, 0.522, -0.228]]}

CCC(=O)COC(F)(F)F

Energy above the relaxed shape: 0.240 eV

{"atoms": ["C", "C", "C", "O", "C", "O", "C", "F", "F", "F", "H", "H", "H", "H", "H", "H", "H"],
 "positions": [[-0.58, -0.003, -2.8], [-0.462, -0.271, -1.309], [0.389, 0.753, -0.612], [0.908, 1.726, -1.128], [0.612, 0.634, 0.958], [-0.052, -0.529, 1.395], [0.084, -0.743, 2.725], [-0.423, 0.255, 3.42], [1.338, -0.849, 3.121], [-0.577, -1.825, 3.006], [-1.076, 0.945, -2.961], [0.454, 0.058, -3.247], [-1.181, -0.736, -3.261], [0.031, -1.204, -1.121], [-1.402, -0.331, -0.805], [1.673, 0.604, 1.121], [0.182, 1.537, 1.361]],
 "forces": [[1.484, 0.98, 0.437], [0.867, 0.618, -0.504], [0.528, 1.155, 1.318], [-0.418, -0.877, -0.008], [-0.573, 0.14, -2.613], [0.354, -0.308, 0.732], [-0.421, 0.43, -0.897], [-0.53, 0.773, 0.593], [0.695, -0.413, -0.049], [-0.223, -0.935, 0.369], [0.08, 0.302, -0.082], [-1.25, -0.149, 0.282], [-0.412, -1.029, -0.639], [0.2, -0.781, 0.118], [-0.708, 0.002, 0.34], [0.447, -0.096, 0.228], [-0.118, 0.192, 0.378]]}

COc1ccc(-c2cccc(Cl)c2)cc1

Energy above the relaxed shape: 0.158 eV

{"atoms": ["C", "O", "C", "C", "C", "C", "C", "C", "C", "C", "C", "Cl", "C", "C", "C", "H", "H", "H", "H", "H", "H", "H", "H", "H", "H", "H"],
 "positions": [[3.872, -2.417, -1.572], [2.501, -2.511, -1.904], [1.654, -1.665, -1.263], [0.306, -1.775, -1.61], [-0.634, -0.959, -1.007], [-0.262, -0.01, -0.047], [-1.272, 0.855, 0.597], [-2.531, 0.355, 0.941], [-3.476, 1.171, 1.548], [-3.188, 2.501, 1.828], [-1.935, 2.993, 1.488], [-1.557, 4.651, 1.82], [-0.982, 2.193, 0.876], [1.087, 0.088, 0.285], [2.045, -0.728, -0.311], [4.037, -2.637, -0.516], [4.38, -3.158, -2.179], [4.267, -1.425, -1.801], [0.021, -2.499, -2.359], [-1.671, -1.041, -1.301], [-2.758, -0.685, 0.752], [-4.365, 0.801, 1.793], [-3.913, 3.147, 2.302], [-0.028, 2.619, 0.598], [1.401, 0.796, 1.04], [3.079, -0.628, -0.018]],
 "forces": [[0.014, 0.031, -0.011], [-0.002, 0.003, -0.003], [-0.016, 0.002, -0.002], [0.02, -0.004, 0.003], [-0.015, -0.005, -0.006], [0.004, 0.025, 0.02], [0.035, 0.001, -0.008], [0.081, 0.019, -0.029], [3.381, 1.439, -0.928], [0.066, 0.024, -0.01], [-0.022, 0.0, -0.001], [0.008, 0.017, 0.002], [0.0, -0.02, -0.005], [-0.025, 0.003, -0.002], [0.035, -0.013, -0.005], [0.005, -0.007, 0.019], [-0.003, -0.008, -0.006], [-0.01, -0.016, 0.001], [0.0, -0.001, 0.0], [-0.006, -0.005, -0.003], [-0.012, 0.009, 0.004], [-3.53, -1.471, 0.974], [0.01, -0.019, -0.009], [-0.011, -0.01, 0.006], [0.001, 0.006, 0.003], [-0.009, 0.0, -0.001]]}

CO/C(CCC(=O)O)=N\Cc1cccs1

Energy above the relaxed shape: 0.159 eV

{"atoms": ["C", "O", "C", "C", "C", "C", "O", "O", "N", "C", "C", "C", "C", "C", "S", "H", "H", "H", "H", "H", "H", "H", "H", "H", "H", "H", "H", "H"],
 "positions": [[-2.36, 0.119, 2.972], [-1.839, 0.504, 1.705], [-0.612, 0.061, 1.327], [0.196, -0.76, 2.293], [1.495, -1.224, 1.662], [1.231, -2.18, 0.531], [0.293, -2.932, 0.467], [2.205, -2.15, -0.398], [-0.154, 0.332, 0.18], [-0.996, 1.107, -0.713], [-0.298, 1.302, -2.027], [0.911, 0.814, -2.429], [1.251, 1.206, -3.757], [0.293, 1.985, -4.334], [-1.026, 2.245, -3.27], [-3.324, 0.608, 3.051], [-1.72, 0.455, 3.786], [-2.497, -0.96, 3.031], [-0.386, -1.627, 2.605], [0.406, -0.171, 3.187], [2.08, -0.388, 1.292], [2.094, -1.761, 2.399], [1.962, -2.808, -1.062], [-1.951, 0.598, -0.867], [-1.235, 2.077, -0.267], [1.525, 0.2, -1.789], [2.092, 0.946, -4.214], [0.287, 2.418, -5.32]],
 "forces": [[0.009, -0.016, -0.022], [-0.014, 0.001, 0.023], [-0.024, -0.017, 0.025], [-0.006, 0.005, 0.014], [0.012, -0.02, 0.0], [-0.014, -0.01, -0.006], [0.028, 0.013, -0.001], [-0.018, -0.017, -0.002], [0.012, 0.0, -0.027], [0.019, 0.034, -0.005], [-0.025, 0.008, 0.022], [-0.053, 0.037, -0.012], [-3.239, 0.999, 1.784], [-0.072, 0.012, 0.041], [0.001, 0.004, -0.012], [-0.005, 0.005, -0.001], [0.004, -0.001, 0.006], [0.003, 0.014, -0.003], [0.002, 0.007, -0.004], [0.0, -0.004, -0.003], [0.006, 0.008, -0.01], [-0.004, 0.005, 0.001], [0.004, 0.013, 0.014], [-0.011, -0.007, 0.003], [0.001, -0.014, -0.004], [0.009, -0.012, 0.006], [3.37, -1.042, -1.835], [0.006, -0.004, 0.008]]}

CN(C)CBO

Energy above the relaxed shape: 1.200 eV

{"atoms": ["C", "N", "C", "C", "B", "O", "H", "H", "H", "H", "H", "H", "H", "H", "H", "H"],
 "positions": [[-0.58, 0.782, 1.132], [-0.407, 0.259, -0.26], [-1.629, -0.125, -0.76], [0.565, -0.862, -0.081], [2.13, -0.363, -0.17], [2.309, 0.805, -0.485], [-1.17, 1.654, 1.066], [-0.974, 0.141, 1.782], [0.399, 1.126, 1.457], [-1.416, -0.421, -1.805], [-2.155, -0.97, -0.139], [-2.253, 0.729, -0.853], [0.334, -1.576, 0.7], [0.525, -1.457, -0.992], [3.039, -1.067, 0.173], [1.447, 1.289, -0.713]],
 "forces": [[2.577, 2.826, -3.645], [3.192, 0.134, 3.599], [-1.651, -2.439, -1.368], [0.957, 0.255, -1.652], [-2.646, -6.728, 3.032], [0.106, 8.076, -2.729], [-0.919, 0.974, 0.057], [-1.633, -2.997, 2.549], [0.06, -0.174, 0.31], [-0.655, -0.517, 0.47], [0.7, 1.277, -1.166], [-0.876, 0.675, 0.226], [-0.28, 0.053, 0.521], [-0.252, -0.345, -0.389], [-0.027, -0.05, -0.292], [1.346, -1.019, 0.476]]}

CC#CC[C@@H](C)Cl

Energy above the relaxed shape: 0.228 eV

{"atoms": ["C", "C", "C", "C", "C", "C", "Cl", "H", "H", "H", "H", "H", "H", "H", "H", "H"],
 "positions": [[-2.043, -0.99, -2.206], [-1.412, -0.282, -1.074], [-0.919, 0.238, -0.142], [-0.285, 0.888, 1.047], [0.978, 0.126, 1.458], [2.038, 0.129, 0.409], [1.557, 0.87, 2.998], [-2.523, -0.269, -2.825], [-2.787, -1.716, -1.869], [-1.327, -1.522, -2.806], [-0.986, 0.962, 1.89], [-0.028, 1.924, 0.859], [0.663, -0.897, 1.78], [1.742, -0.352, -0.462], [2.957, -0.393, 0.781], [2.338, 1.158, 0.173]],
 "forces": [[0.062, 0.029, 0.961], [-1.522, -2.088, -2.897], [1.707, 2.15, 3.484], [-0.466, -0.369, -0.366], [-1.263, -0.734, 0.87], [2.178, 0.596, 1.706], [0.172, 0.027, -0.196], [-0.46, 0.438, -0.565], [0.107, 0.206, 0.073], [0.444, -0.156, -0.172], [0.112, -0.42, -0.255], [0.177, 0.183, -0.407], [0.458, 0.728, -0.489], [-0.798, -0.826, -1.528], [-0.767, 0.426, -0.246], [-0.143, -0.191, 0.025]]}